Enthalpies of homolysis, calculated (isolated molecules, 298.15 K, machine-learned potential, ±2 kJ/mol)

**CCCOC(=O)NCC(F)(F)F**

| bond | radicals formed | enthalpy of homolysis (kJ/mol) |
| --- | --- | --- |
| C-C | [CH3] (methyl radical) + [CH2]COC(=O)NCC(F)(F)F | 380.0 |
| C-C | [CH2]C (ethyl radical) + [CH2]OC(=O)NCC(F)(F)F | 375.1 |
| C-O | [CH2]CC + [O]C(=O)NCC(F)(F)F | 382.5 |
| C-O | CCC[O] + O=[C]NCC(F)(F)F | 421.6 |
| C-N | CCCO[C]=O + [NH]CC(F)(F)F | 427.1 |
| C-N | CCCOC([NH])=O + [CH2]C(F)(F)F | 406.5 |
| C-C | [CH2]NC(=O)OCCC + F[C](F)F | 390.0 |
| C-F | CCCOC(=O)NC[C](F)F + [F] (fluorine atom) | 535.1 |
| C-H | [CH2]CCOC(=O)NCC(F)(F)F + [H] (hydrogen atom) | 426.1 |
| C-H | C[CH]COC(=O)NCC(F)(F)F + [H] (hydrogen atom) | 418.4 |
| C-H | CC[CH]OC(=O)NCC(F)(F)F + [H] (hydrogen atom) | 412.3 |
| N-H | CCCOC(=O)[N]CC(F)(F)F + [H] (hydrogen atom) | 457.6 |
| C-H | CCCOC(=O)N[CH]C(F)(F)F + [H] (hydrogen atom) | 397.2 |

**CCCOC(=O)NCC(N)=O**

| bond | radicals formed | enthalpy of homolysis (kJ/mol) |
| --- | --- | --- |
| C-C | [CH3] (methyl radical) + [CH2]COC(=O)NCC(N)=O | 380.0 |
| C-C | [CH2]C (ethyl radical) + [CH2]OC(=O)NCC(N)=O | 374.3 |
| C-O | [CH2]CC + NC(=O)CNC([O])=O | 379.0 |
| C-O | CCC[O] + NC(=O)CN[C]=O | 418.7 |
| C-N | CCCO[C]=O + [NH]CC(N)=O | 419.6 |
| C-N | CCCOC([NH])=O + [CH2]C(N)=O | 392.4 |
| C-C | [CH2]NC(=O)OCCC + N[C]=O | 344.2 |
| C-N | CCCOC(=O)NC[C]=O + [NH2] (amino radical) | 421.9 |
| C-H | [CH2]CCOC(=O)NCC(N)=O + [H] (hydrogen atom) | 425.8 |
| C-H | C[CH]COC(=O)NCC(N)=O + [H] (hydrogen atom) | 415.6 |
| C-H | CC[CH]OC(=O)NCC(N)=O + [H] (hydrogen atom) | 411.3 |
| N-H | CCCOC(=O)[N]CC(N)=O + [H] (hydrogen atom) | 454.3 |
| C-H | CCCOC(=O)N[CH]C(N)=O + [H] (hydrogen atom) | 354.9 |
| N-H | CCCOC(=O)NCC([NH])=O + [H] (hydrogen atom) | 475.7 |

**CCCOC(=O)NCC1CC1**

| bond | radicals formed | enthalpy of homolysis (kJ/mol) |
| --- | --- | --- |
| C-C | [CH3] (methyl radical) + [CH2]COC(=O)NCC1CC1 | 381.1 |
| C-C | [CH2]C (ethyl radical) + [CH2]OC(=O)NCC1CC1 | 371.8 |
| C-O | [CH2]CC + [O]C(=O)NCC1CC1 | 374.2 |
| C-O | CCC[O] + O=[C]NCC1CC1 | 415.0 |
| C-N | CCCO[C]=O + [NH]CC1CC1 | 424.1 |
| C-N | CCCOC([NH])=O + [CH2]C1CC1 | 391.6 |
| C-C | [CH2]NC(=O)OCCC + [CH]1CC1 | 388.8 |
| C-H | [CH2]CCOC(=O)NCC1CC1 + [H] (hydrogen atom) | 425.3 |
| C-H | C[CH]COC(=O)NCC1CC1 + [H] (hydrogen atom) | 416.2 |
| C-H | CC[CH]OC(=O)NCC1CC1 + [H] (hydrogen atom) | 409.9 |
| N-H | CCCOC(=O)[N]CC1CC1 + [H] (hydrogen atom) | 453.3 |
| C-H | CCCOC(=O)N[CH]C1CC1 + [H] (hydrogen atom) | 389.5 |
| C-H | CCCOC(=O)NC[C]1CC1 + [H] (hydrogen atom) | 446.3 |
| C-H | CCCOC(=O)NCC1[CH]C1 + [H] (hydrogen atom) | 455.3 |

**CCCOC(=O)NCCc1ccccc1**

| bond | radicals formed | enthalpy of homolysis (kJ/mol) |
| --- | --- | --- |
| C-C | [CH3] (methyl radical) + [CH2]COC(=O)NCCc1ccccc1 | 379.9 |
| C-C | [CH2]C (ethyl radical) + [CH2]OC(=O)NCCc1ccccc1 | 372.7 |
| C-O | [CH2]CC + [O]C(=O)NCCc1ccccc1 | 375.7 |
| C-O | CCC[O] + O=[C]NCCc1ccccc1 | 417.3 |
| C-N | CCCO[C]=O + [NH]CCc1ccccc1 | 429.4 |
| C-N | CCCOC([NH])=O + [CH2]Cc1ccccc1 | 409.9 |
| C-C | [CH2]NC(=O)OCCC + [CH2]c1ccccc1 (benzyl radical) | 305.4 |
| C-C | [CH2]CNC(=O)OCCC + [c]1ccccc1 (phenyl radical) | 438.6 |
| C-H | [CH2]CCOC(=O)NCCc1ccccc1 + [H] (hydrogen atom) | 425.6 |
| C-H | C[CH]COC(=O)NCCc1ccccc1 + [H] (hydrogen atom) | 418.2 |
| C-H | CC[CH]OC(=O)NCCc1ccccc1 + [H] (hydrogen atom) | 409.9 |
| N-H | CCCOC(=O)[N]CCc1ccccc1 + [H] (hydrogen atom) | 455.8 |
| C-H | CCCOC(=O)N[CH]Cc1ccccc1 + [H] (hydrogen atom) | 394.3 |
| C-H | CCCOC(=O)NC[CH]c1ccccc1 + [H] (hydrogen atom) | 374.3 |
| C-H | CCCOC(=O)NCCc1[c]cccc1 + [H] (hydrogen atom) | 470.5 |
| C-H | CCCOC(=O)NCCc1c[c]ccc1 + [H] (hydrogen atom) | 470.8 |
| C-H | CCCOC(=O)NCCc1cc[c]cc1 + [H] (hydrogen atom) | 472.5 |